Dissociation curves (calculated, isolated molecules, molecules kept rigid in the shapes that they have in contact, zero with the same shapes far apart, ±0.4 kJ/mol)

ClCC1CCC1 and Br (hydrogen bromide), Cl···Br:

distance (Å): energy (kJ/mol)
3.37: -8
3.57: -15
3.77: -17
3.97: -16
4.17: -14
4.47: -10
4.77: -8
5.27: -5
5.77: -3
6.77: -1
7.77: 0
9.77: 0

CC(N)=O (acetamide) and N#Cc1ccccc1 (benzonitrile), H···N:

1.70: -17
1.90: -33
2.10: -36
2.30: -35
2.50: -31
2.80: -24
3.10: -19
3.60: -12
4.10: -8
5.10: -4
6.10: -2
8.10: -1